Computed geometry and vibrations (isolated molecules, Å, at the energy minimum)

Oc1ccc2c(c1)CCCCC2, C11H14O

26
C11H14O
H 0.469 -1.858 1.273
H -1.064 -0.838 2.914
H -2.698 -0.170 -0.292
H 2.229 0.670 -4.206
C 1.475 0.192 -2.524
C -1.719 0.595 1.465
H -2.719 0.658 1.898
C 0.699 -0.455 -0.325
H 2.755 -0.482 -0.958
H -1.459 1.601 1.124
C 1.022 -0.937 1.063
H 2.081 -1.195 1.097
C -0.756 0.152 2.561
O 2.545 0.349 -3.359
C -0.859 0.284 -1.997
H 1.061 1.070 1.842
H -0.037 0.826 -3.913
H -1.875 0.500 -2.303
H -0.859 0.827 3.413
H 1.294 -0.179 3.050
H -1.811 -1.377 0.613
C -0.624 -0.174 -0.705
C -1.770 -0.344 0.254
C 0.714 0.085 2.163
C 0.173 0.470 -2.911
C 1.732 -0.268 -1.237

Vibrational wavenumbers, cm⁻¹: 83, 116, 193, 225, 262, 310, 328, 334, 362, 396, 451, 452, 498, 525, 558, 633, 715, 733, 756, 812, 817, 844, 882, 891, 892, 946, 964, 984, 997, 1048, 1100, 1113, 1119, 1161, 1174, 1200, 1216, 1232, 1243, 1284, 1290, 1310, 1325, 1350, 1373, 1375, 1381, 1395, 1402, 1481, 1487, 1488, 1496, 1500, 1502, 1543, 1639, 1671, 3012, 3014, 3018, 3025, 3026, 3064, 3070, 3076, 3077, 3083, 3163, 3180, 3188, 3846
Zero-point energy: 596 kJ/mol
Entropy at 298.15 K (vibrations below 60 cm^-1 counted as 60): 407.2 J/(mol K)
Rotational constants (GHz): 1.968, 0.639, 0.515

Oc1ccc2c[nH]cc2c1, C8H7NO

17
C8H7NO
C -1.852 0.319 -0.841
C 1.834 -0.436 0.919
H -0.574 -2.058 1.275
H -0.839 1.984 -1.691
C -1.769 -0.830 0.004
H 2.317 -1.137 1.575
C 0.459 0.791 -0.409
N 2.513 0.627 0.389
H -2.783 -2.289 0.694
H 3.479 0.825 0.570
C 1.715 1.383 -0.414
C -0.614 -1.182 0.639
O -2.936 -1.536 0.120
H -2.803 0.529 -1.308
C -0.767 1.117 -1.049
C 0.535 -0.367 0.440
H 2.086 2.260 -0.912

Vibrational wavenumbers, cm⁻¹: 142, 224, 322, 337, 372, 425, 436, 477, 563, 608, 614, 637, 651, 736, 751, 753, 814, 814, 830, 912, 963, 967, 1082, 1128, 1158, 1186, 1200, 1250, 1267, 1339, 1383, 1407, 1468, 1498, 1514, 1582, 1601, 1694, 3169, 3187, 3209, 3272, 3275, 3682, 3844
Zero-point energy: 351 kJ/mol
Entropy at 298.15 K (vibrations below 60 cm^-1 counted as 60): 354.3 J/(mol K)
Rotational constants (GHz): 3.540, 1.037, 0.802